A distorted molecule, calculated positions (Å) and forces (eV/Å, ±0.009). Atoms in the order of the SMILES, hydrogens last

C=C[C@@H](O/C=C\[Si](C)(C)C)SC:

Energy above the relaxed shape: 0.316 eV

30
positions, forces
C -2.601 1.136 -1.232 0.013 -0.011 -0.024
C -2.699 -0.090 -1.742 -0.041 -0.087 0.098
C -1.663 -1.156 -1.603 0.185 -0.107 -0.806
O -0.514 -0.601 -1.003 -0.111 -0.159 0.118
C 0.589 -1.408 -0.970 0.021 -0.014 -0.012
C 1.693 -1.018 -0.328 -0.001 0.003 -0.002
Si 1.861 0.601 0.578 0.002 -0.007 0.011
C 3.547 0.631 1.381 -0.023 0.014 -0.001
C 0.538 0.756 1.892 0.018 -0.010 0.002
C 1.706 2.021 -0.627 0.028 0.006 0.015
S -2.290 -2.666 -0.841 -0.453 1.372 2.769
C -2.590 -1.798 0.913 0.012 -1.095 -1.135
H -1.722 1.451 -0.690 -0.002 -0.001 0.013
H -3.402 1.848 -1.364 0.005 0.004 -0.007
H -3.586 -0.397 -2.280 0.008 -0.002 -0.001
H -1.417 -1.573 -2.584 0.166 0.378 -0.285
H 0.483 -2.351 -1.496 0.006 0.027 0.014
H 2.521 -1.716 -0.382 0.005 -0.001 0.000
H 4.338 0.533 0.637 0.012 -0.002 -0.010
H 3.657 -0.185 2.096 0.002 -0.011 0.007
H 3.709 1.567 1.917 0.003 0.002 0.001
H 0.597 -0.065 2.608 0.001 0.008 -0.008
H -0.456 0.743 1.444 -0.009 0.000 -0.005
H 0.650 1.691 2.443 -0.003 0.002 0.005
H 0.754 1.974 -1.155 -0.018 0.001 -0.010
H 1.767 2.982 -0.113 -0.002 -0.006 -0.007
H 2.502 1.986 -1.372 -0.007 0.003 0.003
H -1.650 -1.437 1.321 0.120 -0.112 -0.299
H -3.299 -0.978 0.826 0.045 -0.119 -0.322
H -2.998 -2.563 1.568 0.020 -0.070 -0.118